Computed bonds broken and formed (gas phase, 298.15 K, bond dissociation enthalpies in kJ/mol, from a machine-learned potential, ±1.9 kJ/mol)

CCC1CC(F)OC1=O + [H][H] (hydrogen) -> O=C1CCC(F)O1 + CC (ethane); broken C-C in CCC1CC(F)OC1=O 356.0, H-H in [H][H] (hydrogen) 435.4; formed C-H in O=C1CCC(F)O1 401.1, C-H in CC (ethane) 422.8; ΔH 791.4 - 823.9 = -32.5 kJ/mol

CSC[N+](=O)[O-] + O (water) -> O=[N+]([O-])CO + CS (methanethiol); broken C-S in CSC[N+](=O)[O-] 300.1, O-H in O (water) 496.4; formed C-O in O=[N+]([O-])CO 403.9, S-H in CS (methanethiol) 360.3; ΔH 796.5 - 764.2 = 32.3 kJ/mol